**Enthalpies of homolysis (calculated, isolated molecules, 298.15 K, ±0.5 kcal/mol)**

N#CC1CCC(=O)C(Br)C1:

bond: radicals formed | enthalpy of homolysis (kcal/mol)
C-C: [C]#N + O=C1CC[CH]CC1Br | 118.9
C-Br: N#CC1C[CH]C(=O)CC1 + [Br] (bromine atom) | 61.3
C-H: N#C[C]1CCC(=O)C(Br)C1 + [H] (hydrogen atom) | 91.5
C-H: N#CC1[CH]CC(=O)C(Br)C1 + [H] (hydrogen atom) | 99.9
C-H: N#CC1C[CH]C(=O)C(Br)C1 + [H] (hydrogen atom) | 92.4
C-H: N#CC1CCC(=O)[C](Br)C1 + [H] (hydrogen atom) | 89.9
C-H: N#CC1[CH]C(Br)C(=O)CC1 + [H] (hydrogen atom) | 97.0

O=C(O)C(O)C(=O)OCC1CC1:

C-O: O=[C]C(O)C(=O)OCC1CC1 + [OH] (hydroxyl radical) | 109.5
C-C: O=[C]O + O=C([CH]O)OCC1CC1 | 74.6
C-O: O=C(O)[CH]C(=O)OCC1CC1 + [OH] (hydroxyl radical) | 86.8
C-C: O=C(O)[CH]O + O=[C]OCC1CC1 | 74.9
C-O: O=[C]C(O)C(=O)O + [O]CC1CC1 | 101.6
C-O: [O]C(=O)C(O)C(=O)O + [CH2]C1CC1 | 90.9
C-C: [CH2]OC(=O)C(O)C(=O)O + [CH]1CC1 | 100.8
O-H: [O]C(=O)C(O)C(=O)OCC1CC1 + [H] (hydrogen atom) | 111.4
C-H: O=C(O)[C](O)C(=O)OCC1CC1 + [H] (hydrogen atom) | 84.5
O-H: [O]C(C(=O)O)C(=O)OCC1CC1 + [H] (hydrogen atom) | 112.3
C-H: O=C(O)C(O)C(=O)O[CH]C1CC1 + [H] (hydrogen atom) | 98.1
C-H: O=C(O)C(O)C(=O)OC[C]1CC1 + [H] (hydrogen atom) | 108.2
C-H: O=C(O)C(O)C(=O)OCC1[CH]C1 + [H] (hydrogen atom) | 109.1